**Computed bond dissociation enthalpy by substituent (isolated molecules, 298.15 K, ±3 kJ/mol)**

| substituent | molecule | product | bond dissociation enthalpy (kJ/mol) |
| --- | --- | --- | --- |
| 2-thienyl | COc1ccc(C(CC=O)Cc2cccs2)cc1 | [CH2]C(Cc1cccs1)c1ccc(OC)cc1 + [CH]=O | 350 |
| hydroxy | COc1ccc(C(CO)CC=O)cc1 | [CH2]C(CO)c1ccc(OC)cc1 + [CH]=O | 347 |
| mercapto | COc1ccc(C(CS)CC=O)cc1 | [CH2]C(CS)c1ccc(OC)cc1 + [CH]=O | 348 |
| H | COc1ccc(C(C)CC=O)cc1 | [CH2]C(C)c1ccc(OC)cc1 + [CH]=O | 350 |
| 2-oxopropyl | COc1ccc(C(CC=O)CCC(C)=O)cc1 | [CH2]C(CCC(C)=O)c1ccc(OC)cc1 + [CH]=O | 350 |